Binding of pairs of molecules (computed, isolated molecules, best geometry found, against the relaxed molecules far apart, ±0.1 kcal/mol)

pair: energy gained on contact (kcal/mol); closest contact
- CC with CC: 1.3; H···H 2.53 Å
- N[C@@H]1COC1=O with CC: 2.4; H···H 2.29 Å
- C1=C([C@@H]2CO2)C1 with F: 9.4; O···H 1.67 Å
- NC=O with Oc1ccccn1: 14.1; O···H 1.72 Å